Enthalpies of homolysis of NCC(O)C(=O)OCc1ccccc1 (computed, isolated molecules, 298.15 K, machine-learned potential, ±0.6 kcal/mol)

bond: radicals formed | enthalpy of homolysis (kcal/mol)
C-C: [CH2]N + O=C([CH]O)OCc1ccccc1 | 70.5
C-O: NCC(O)C([O])=O + [CH2]c1ccccc1 (benzyl radical) | 77.3
C-H: NC[C](O)C(=O)OCc1ccccc1 + [H] (hydrogen atom) | 85.9
C-N: [NH2] (amino radical) + [CH2]C(O)C(=O)OCc1ccccc1 | 88.4
C-C: NC[CH]O + O=[C]OCc1ccccc1 | 88.5
C-H: NCC(O)C(=O)O[CH]c1ccccc1 + [H] (hydrogen atom) | 89.6
C-O: NC[CH]C(=O)OCc1ccccc1 + [OH] (hydroxyl radical) | 91.9
C-H: N[CH]C(O)C(=O)OCc1ccccc1 + [H] (hydrogen atom) | 92.7
N-H: [NH]CC(O)C(=O)OCc1ccccc1 + [H] (hydrogen atom) | 101.5
C-O: NCC(O)[C]=O + [O]Cc1ccccc1 | 101.7
C-C: [CH2]OC(=O)C(O)CN + [c]1ccccc1 (phenyl radical) | 102.5
O-H: NCC([O])C(=O)OCc1ccccc1 + [H] (hydrogen atom) | 109.8
C-H: NCC(O)C(=O)OCc1c[c]ccc1 + [H] (hydrogen atom) | 112.8
C-H: NCC(O)C(=O)OCc1cc[c]cc1 + [H] (hydrogen atom) | 112.8
C-H: NCC(O)C(=O)OCc1[c]cccc1 + [H] (hydrogen atom) | 112.9